Conformers, calculated (isolated molecules, atoms numbered as in the SMILES, hydrogens last, from a machine-learned potential, ±0.4 kJ/mol)

C(=C/C=C/C1CCC1)/C=C/Oc1ccccc1

| conformer | shape | relative energy (kJ/mol) |
| --- | --- | --- |
| 1 | C1-C2-C3-C4 -178°; C3-C4-C5-C6 131°; C2-C1-C9-C10 179°; C9-C10-O11-C12 -152°; C10-O11-C12-C13 -154° | 0.00 |
| 2 | C1-C2-C3-C4 179°; C3-C4-C5-C6 -130°; C2-C1-C9-C10 -180°; C9-C10-O11-C12 1°; C10-O11-C12-C13 -91° | 1.62 |
| 3 | C1-C2-C3-C4 -178°; C3-C4-C5-C6 130°; C2-C1-C9-C10 179°; C9-C10-O11-C12 3°; C10-O11-C12-C13 -100° | 1.77 |
| 4 | C1-C2-C3-C4 -179°; C3-C4-C5-C6 118°; C2-C1-C9-C10 178°; C9-C10-O11-C12 -154°; C10-O11-C12-C13 27° | 1.80 |

C(=C/C=C/C1CCC1)/C=C/c1ccccc1

| conformer | shape | relative energy (kJ/mol) |
| --- | --- | --- |
| 1 | C1-C2-C3-C4 -179°; C3-C4-C5-C6 129°; C2-C1-C9-C10 180°; C9-C10-C11-C12 174° | 0.00 |
| 2 | C1-C2-C3-C4 180°; C3-C4-C5-C6 128°; C2-C1-C9-C10 180°; C9-C10-C11-C12 171° | 0.09 |
| 3 | C1-C2-C3-C4 179°; C3-C4-C5-C6 -133°; C2-C1-C9-C10 179°; C9-C10-C11-C12 171° | 4.56 |
| 4 | C1-C2-C3-C4 179°; C3-C4-C5-C6 104°; C2-C1-C9-C10 -179°; C9-C10-C11-C12 -173° | 6.36 |